**Electron affinities of radicals (computed, gas phase, 298.15 K, ±0.02 eV)**

{"radical": "[NH]c1cnncc1CO", "anion": "[NH-]c1cnncc1CO", "electron_affinity_ev": 2.804}
{"radical": "Nc1cnncc1C[O]", "anion": "Nc1cnncc1C[O-]", "electron_affinity_ev": 2.999}